Bond dissociation enthalpy by substituent, calculated (isolated molecules, 298.15 K, machine-learned potential, ±0.02 eV)

substituent: molecule, product, bond dissociation enthalpy (eV)
methoxy: COCNS(=O)(=O)CC(C)=O, [CH2]OC + CC(=O)CS([NH])(=O)=O, 3.990
carboxy: CC(=O)CS(=O)(=O)NCC(=O)O, CC(=O)CS([NH])(=O)=O + [CH2]C(=O)O, 3.754
carbamoyl: CC(=O)CS(=O)(=O)NCC(N)=O, CC(=O)CS([NH])(=O)=O + [CH2]C(N)=O, 3.887
fluoro: CC(=O)CS(=O)(=O)NCF, CC(=O)CS([NH])(=O)=O + [CH2]F, 4.230
methyl: CCNS(=O)(=O)CC(C)=O, [CH2]C + CC(=O)CS([NH])(=O)=O, 3.984

mercapto: SCNc1cccc(Cl)c1, SCNc1[c]ccc(Cl)c1 + [H], 4.896
dimethylamino: CN(C)CNc1cccc(Cl)c1, CN(C)CNc1[c]ccc(Cl)c1 + [H], 4.911
methylsulfonyl: CS(=O)(=O)CNc1cccc(Cl)c1, CS(=O)(=O)CNc1[c]ccc(Cl)c1 + [H], 4.897
methoxycarbonyl: COC(=O)CNc1cccc(Cl)c1, COC(=O)CNc1[c]ccc(Cl)c1 + [H], 4.928
methylthio: CSCNc1cccc(Cl)c1, CSCNc1[c]ccc(Cl)c1 + [H], 4.902

hydroxy: Oc1cocc1C(F)(F)F, Oc1co[c]c1C(F)(F)F + [H], 5.219
isopropyl: CC(C)c1cocc1C(F)(F)F, CC(C)c1co[c]c1C(F)(F)F + [H], 5.245
dimethylamino: CN(C)c1cocc1C(F)(F)F, CN(C)c1co[c]c1C(F)(F)F + [H], 5.221
cyclopropyl: FC(F)(F)c1cocc1C1CC1, FC(F)(F)c1[c]occ1C1CC1 + [H], 5.238
formyl: O=Cc1cocc1C(F)(F)F, O=Cc1co[c]c1C(F)(F)F + [H], 5.284